Conformers, calculated (isolated molecules, atoms numbered as in the SMILES, hydrogens last, ±0.4 kJ/mol)

**O=C(Nc1cccc2c1CCCCC2)[C@@H]1CCC[C@H]2CCN[C@@H]21**

conformer: shape | energy above the lowest (kJ/mol)
1: O1-C2-N3-C4 -2°; C2-N3-C4-C5 -21°; O1-C2-C15-C16 -57°; hydrogen bond N3-H···N22 1.86 Å | 0.00
2: O1-C2-N3-C4 16°; C2-N3-C4-C5 111°; O1-C2-C15-C16 34° | 2.44
3: O1-C2-N3-C4 -177°; C2-N3-C4-C5 98°; O1-C2-C15-C16 72°; hydrogen bond N22-H···O1 2.19 Å | 4.61
4: O1-C2-N3-C4 4°; C2-N3-C4-C5 -42°; O1-C2-C15-C16 31° | 5.34
5: O1-C2-N3-C4 -1°; C2-N3-C4-C5 -14°; O1-C2-C15-C16 -51°; hydrogen bond N3-H···N22 1.83 Å | 15.56

**O=C(Nc1cccc2c1CCCCC2)[C@@H]1CCC[C@H]2CCN[C@H]21**

1: O1-C2-N3-C4 1°; C2-N3-C4-C5 21°; O1-C2-C15-C16 -9°; C2 on C15 equatorial; C20 on C19 axial; N22 on C23 equatorial; hydrogen bond N3-H···N22 1.91 Å | 0.00
2: O1-C2-N3-C4 9°; C2-N3-C4-C5 115°; O1-C2-C15-C16 -16°; hydrogen bond N3-H···N22 2.02 Å | 1.84
3: O1-C2-N3-C4 -2°; C2-N3-C4-C5 22°; O1-C2-C15-C16 96°; C2 on C15 axial; C20 on C19 equatorial; N22 on C23 axial | 8.79
4: O1-C2-N3-C4 2°; C2-N3-C4-C5 -23°; O1-C2-C15-C16 92°; C2 on C15 axial; C20 on C19 equatorial; N22 on C23 axial | 10.19
5: O1-C2-N3-C4 -3°; C2-N3-C4-C5 2°; O1-C2-C15-C16 108°; C2 on C15 axial; C20 on C19 equatorial; N22 on C23 axial | 24.44

**C=CCC(=S)OCc1ccc(F)cc1**

1: C1-C2-C3-C4 -115°; C2-C3-C4-S5 -94°; C3-C4-O6-C7 -171°; C4-O6-C7-C8 78°; O6-C7-C8-C9 -131° | 0.00
2: C1-C2-C3-C4 -117°; C2-C3-C4-S5 116°; C3-C4-O6-C7 178°; C4-O6-C7-C8 -177°; O6-C7-C8-C9 -97° | 0.24
3: C1-C2-C3-C4 -119°; C2-C3-C4-S5 119°; C3-C4-O6-C7 180°; C4-O6-C7-C8 -177°; O6-C7-C8-C9 -81° | 0.44
4: C1-C2-C3-C4 -113°; C2-C3-C4-S5 -92°; C3-C4-O6-C7 -175°; C4-O6-C7-C8 177°; O6-C7-C8-C9 -70° | 0.56
5: C1-C2-C3-C4 114°; C2-C3-C4-S5 89°; C3-C4-O6-C7 177°; C4-O6-C7-C8 -178°; O6-C7-C8-C9 102° | 0.95

**CC(=O)Oc1cc(C)nc(Cl)n1**

1: C1-C2-O4-C5 180°; C2-O4-C5-C6 -38° | 0.00
2: C1-C2-O4-C5 37°; C2-O4-C5-C6 -157° | 9.23

**C=C[C@@H](CC(=O)O)N/C=C/C(=C)C**

1: C1-C2-C3-C4 11°; C2-C3-C4-C5 61°; C3-C4-C5-O6 31°; C4-C5-O7-H20 -177°; C2-C3-N8-C9 164°; hydrogen bond N8-H···O6 2.29 Å | 0.00
2: C1-C2-C3-C4 105°; C2-C3-C4-C5 60°; C3-C4-C5-O6 14°; C4-C5-O7-H20 -178°; C2-C3-N8-C9 166° | 0.07
3: C1-C2-C3-C4 -133°; C2-C3-C4-C5 62°; C3-C4-C5-O6 37°; C4-C5-O7-H20 -178°; C2-C3-N8-C9 161°; hydrogen bond N8-H···O6 2.21 Å | 2.46
4: C1-C2-C3-C4 106°; C2-C3-C4-C5 63°; C3-C4-C5-O6 11°; C4-C5-O7-H20 -178°; C2-C3-N8-C9 166°; hydrogen bond N8-H···O6 2.29 Å | 3.58
5: C1-C2-C3-C4 13°; C2-C3-C4-C5 -172°; C3-C4-C5-O6 6°; C4-C5-O7-H20 -179°; C2-C3-N8-C9 -70° | 3.69

**C=C[C@@H](CC(=O)O)N/C=C\C(=C)C**

1: C1-C2-C3-C4 2°; C2-C3-C4-C5 -175°; C3-C4-C5-O6 6°; C4-C5-O7-H20 -180°; C2-C3-N8-C9 -65° | 0.00
2: C1-C2-C3-C4 117°; C2-C3-C4-C5 63°; C3-C4-C5-O6 14°; C4-C5-O7-H20 -178°; C2-C3-N8-C9 69°; hydrogen bond N8-H···O6 2.20 Å | 0.06
3: C1-C2-C3-C4 -130°; C2-C3-C4-C5 -68°; C3-C4-C5-O6 -14°; C4-C5-O7-H20 178°; C2-C3-N8-C9 165° | 1.91
4: C1-C2-C3-C4 -134°; C2-C3-C4-C5 62°; C3-C4-C5-O6 33°; C4-C5-O7-H20 -178°; C2-C3-N8-C9 159°; hydrogen bond N8-H···O6 2.25 Å | 2.25
5: C1-C2-C3-C4 -136°; C2-C3-C4-C5 64°; C3-C4-C5-O6 20°; C4-C5-O7-H20 -178°; C2-C3-N8-C9 158°; hydrogen bond N8-H···O6 2.26 Å | 2.93